Bond strengths (calculated, gas phase, 298.15 K, some bonds left out, from a machine-learned potential, ±0.6 kcal/mol)

**CC(=O)C(O)CC(=O)O**

{"bond": "O-H", "radicals_formed": "CC(=O)C(O)CC([O])=O + hydrogen atom, [H]", "bond_dissociation_enthalpy_kcal_per_mol": 110.9}
{"bond": "C-O", "radicals_formed": "CC(=O)C(O)C[C]=O + hydroxyl radical, [OH]", "bond_dissociation_enthalpy_kcal_per_mol": 110.5}
{"bond": "O-H", "radicals_formed": "CC(=O)C([O])CC(=O)O + hydrogen atom, [H]", "bond_dissociation_enthalpy_kcal_per_mol": 106.6}
{"bond": "C-H", "radicals_formed": "[CH2]C(=O)C(O)CC(=O)O + hydrogen atom, [H]", "bond_dissociation_enthalpy_kcal_per_mol": 95.9}
{"bond": "C-H", "radicals_formed": "CC(=O)C(O)[CH]C(=O)O + hydrogen atom, [H]", "bond_dissociation_enthalpy_kcal_per_mol": 94.8}
{"bond": "C-C", "radicals_formed": "[CH2]C(O)C(C)=O + O=[C]O", "bond_dissociation_enthalpy_kcal_per_mol": 93.3}
{"bond": "C-O", "radicals_formed": "CC(=O)[CH]CC(=O)O + hydroxyl radical, [OH]", "bond_dissociation_enthalpy_kcal_per_mol": 89.4}
{"bond": "C-C", "radicals_formed": "methyl radical, [CH3] + O=[C]C(O)CC(=O)O", "bond_dissociation_enthalpy_kcal_per_mol": 86.7}
{"bond": "C-H", "radicals_formed": "CC(=O)[C](O)CC(=O)O + hydrogen atom, [H]", "bond_dissociation_enthalpy_kcal_per_mol": 81.2}
{"bond": "C-C", "radicals_formed": "acetyl radical, C[C]=O + O=C(O)C[CH]O", "bond_dissociation_enthalpy_kcal_per_mol": 79.6}
{"bond": "C-C", "radicals_formed": "CC(=O)[CH]O + [CH2]C(=O)O", "bond_dissociation_enthalpy_kcal_per_mol": 68.3}

**CC(=O)Oc1cc2cccc(N(C)C)c2[nH]1**

{"bond": "C-H", "radicals_formed": "CC(=O)Oc1[c]c2cccc(N(C)C)c2[nH]1 + hydrogen atom, [H]", "bond_dissociation_enthalpy_kcal_per_mol": 120.9}
{"bond": "C-H", "radicals_formed": "CC(=O)Oc1cc2[c]ccc(N(C)C)c2[nH]1 + hydrogen atom, [H]", "bond_dissociation_enthalpy_kcal_per_mol": 113.7}
{"bond": "C-H", "radicals_formed": "CC(=O)Oc1cc2cc[c]c(N(C)C)c2[nH]1 + hydrogen atom, [H]", "bond_dissociation_enthalpy_kcal_per_mol": 112.9}
{"bond": "C-H", "radicals_formed": "CC(=O)Oc1cc2c[c]cc(N(C)C)c2[nH]1 + hydrogen atom, [H]", "bond_dissociation_enthalpy_kcal_per_mol": 112.5}
{"bond": "C-O", "radicals_formed": "CC([O])=O + CN(C)c1cccc2c[c][nH]c12", "bond_dissociation_enthalpy_kcal_per_mol": 106.2}
{"bond": "C-H", "radicals_formed": "[CH2]C(=O)Oc1cc2cccc(N(C)C)c2[nH]1 + hydrogen atom, [H]", "bond_dissociation_enthalpy_kcal_per_mol": 98.0}
{"bond": "C-C", "radicals_formed": "methyl radical, [CH3] + CN(C)c1cccc2cc(O[C]=O)[nH]c12", "bond_dissociation_enthalpy_kcal_per_mol": 96.2}
{"bond": "C-N", "radicals_formed": "CC(=O)Oc1cc2ccc[c]c2[nH]1 + C[N]C", "bond_dissociation_enthalpy_kcal_per_mol": 95.4}
{"bond": "C-H", "radicals_formed": "[CH2]N(C)c1cccc2cc(OC(C)=O)[nH]c12 + hydrogen atom, [H]", "bond_dissociation_enthalpy_kcal_per_mol": 91.0}
{"bond": "N-H", "radicals_formed": "CC(=O)OC1=Cc2cccc(N(C)C)c2[N]1 + hydrogen atom, [H]", "bond_dissociation_enthalpy_kcal_per_mol": 85.9}
{"bond": "C-N", "radicals_formed": "C[N]c1cccc2cc(OC(C)=O)[nH]c12 + methyl radical, [CH3]", "bond_dissociation_enthalpy_kcal_per_mol": 65.7}
{"bond": "C-O", "radicals_formed": "acetyl radical, C[C]=O + CN(C)c1cccc2cc([O])[nH]c12", "bond_dissociation_enthalpy_kcal_per_mol": 58.7}

**CC(=O)OCC(O)C[N+](=O)[O-]**

{"bond": "O-H", "radicals_formed": "CC(=O)OCC([O])C[N+](=O)[O-] + hydrogen atom, [H]", "bond_dissociation_enthalpy_kcal_per_mol": 109.2}
{"bond": "C-O", "radicals_formed": "acetyl radical, C[C]=O + [O]CC(O)C[N+](=O)[O-]", "bond_dissociation_enthalpy_kcal_per_mol": 99.3}
{"bond": "C-H", "radicals_formed": "CC(=O)O[CH]C(O)C[N+](=O)[O-] + hydrogen atom, [H]", "bond_dissociation_enthalpy_kcal_per_mol": 99.3}
{"bond": "C-H", "radicals_formed": "CC(=O)OCC(O)[CH][N+](=O)[O-] + hydrogen atom, [H]", "bond_dissociation_enthalpy_kcal_per_mol": 98.7}
{"bond": "C-H", "radicals_formed": "[CH2]C(=O)OCC(O)C[N+](=O)[O-] + hydrogen atom, [H]", "bond_dissociation_enthalpy_kcal_per_mol": 98.6}
{"bond": "C-O", "radicals_formed": "CC(=O)OC[CH]C[N+](=O)[O-] + hydroxyl radical, [OH]", "bond_dissociation_enthalpy_kcal_per_mol": 96.2}
{"bond": "C-C", "radicals_formed": "methyl radical, [CH3] + O=[C]OCC(O)C[N+](=O)[O-]", "bond_dissociation_enthalpy_kcal_per_mol": 95.7}
{"bond": "C-H", "radicals_formed": "CC(=O)OC[C](O)C[N+](=O)[O-] + hydrogen atom, [H]", "bond_dissociation_enthalpy_kcal_per_mol": 89.6}
{"bond": "C-O", "radicals_formed": "CC([O])=O + [CH2]C(O)C[N+](=O)[O-]", "bond_dissociation_enthalpy_kcal_per_mol": 88.8}
{"bond": "C-C", "radicals_formed": "[CH2]OC(C)=O + O=[N+]([O-])C[CH]O", "bond_dissociation_enthalpy_kcal_per_mol": 84.6}
{"bond": "C-C", "radicals_formed": "CC(=O)OC[CH]O + [CH2][N+](=O)[O-]", "bond_dissociation_enthalpy_kcal_per_mol": 82.8}
{"bond": "C-N", "radicals_formed": "[CH2]C(O)COC(C)=O + O=[N+][O-]", "bond_dissociation_enthalpy_kcal_per_mol": 61.7}

**O=CCC(O)CCO**

{"bond": "O-H", "radicals_formed": "[O]C(CC=O)CCO + hydrogen atom, [H]", "bond_dissociation_enthalpy_kcal_per_mol": 107.4}
{"bond": "O-H", "radicals_formed": "[O]CCC(O)CC=O + hydrogen atom, [H]", "bond_dissociation_enthalpy_kcal_per_mol": 105.7}
{"bond": "C-H", "radicals_formed": "O=CCC(O)[CH]CO + hydrogen atom, [H]", "bond_dissociation_enthalpy_kcal_per_mol": 100.6}
{"bond": "C-O", "radicals_formed": "O=CC[CH]CCO + hydroxyl radical, [OH]", "bond_dissociation_enthalpy_kcal_per_mol": 96.1}
{"bond": "C-O", "radicals_formed": "[CH2]CC(O)CC=O + hydroxyl radical, [OH]", "bond_dissociation_enthalpy_kcal_per_mol": 94.9}
{"bond": "C-H", "radicals_formed": "O=CC[C](O)CCO + hydrogen atom, [H]", "bond_dissociation_enthalpy_kcal_per_mol": 93.4}
{"bond": "C-H", "radicals_formed": "O=CCC(O)C[CH]O + hydrogen atom, [H]", "bond_dissociation_enthalpy_kcal_per_mol": 92.0}
{"bond": "C-H", "radicals_formed": "O=C[CH]C(O)CCO + hydrogen atom, [H]", "bond_dissociation_enthalpy_kcal_per_mol": 92.0}
{"bond": "C-H", "radicals_formed": "O=[C]CC(O)CCO + hydrogen atom, [H]", "bond_dissociation_enthalpy_kcal_per_mol": 89.2}
{"bond": "C-C", "radicals_formed": "[CH2]C(O)CC=O + [CH2]O", "bond_dissociation_enthalpy_kcal_per_mol": 88.6}
{"bond": "C-C", "radicals_formed": "O=CC[CH]O + [CH2]CO", "bond_dissociation_enthalpy_kcal_per_mol": 87.9}
{"bond": "C-C", "radicals_formed": "formyl radical, [CH]=O + [CH2]C(O)CCO", "bond_dissociation_enthalpy_kcal_per_mol": 85.8}
{"bond": "C-C", "radicals_formed": "[CH2]C=O + O[CH]CCO", "bond_dissociation_enthalpy_kcal_per_mol": 79.8}

**CC(C)(C)c1nc2ccc(CN)cc2[nH]1**

{"bond": "C-H", "radicals_formed": "CC(C)(C)c1nc2[c]cc(CN)cc2[nH]1 + hydrogen atom, [H]", "bond_dissociation_enthalpy_kcal_per_mol": 114.2}
{"bond": "C-H", "radicals_formed": "CC(C)(C)c1nc2ccc(CN)[c]c2[nH]1 + hydrogen atom, [H]", "bond_dissociation_enthalpy_kcal_per_mol": 113.2}
{"bond": "C-H", "radicals_formed": "CC(C)(C)c1nc2c[c]c(CN)cc2[nH]1 + hydrogen atom, [H]", "bond_dissociation_enthalpy_kcal_per_mol": 112.8}
{"bond": "C-C", "radicals_formed": "tert-butyl radical, C[C](C)C + NCc1ccc2n[c][nH]c2c1", "bond_dissociation_enthalpy_kcal_per_mol": 105.9}
{"bond": "C-H", "radicals_formed": "[CH2]C(C)(C)c1nc2ccc(CN)cc2[nH]1 + hydrogen atom, [H]", "bond_dissociation_enthalpy_kcal_per_mol": 101.7}
{"bond": "N-H", "radicals_formed": "CC(C)(C)c1nc2ccc(C[NH])cc2[nH]1 + hydrogen atom, [H]", "bond_dissociation_enthalpy_kcal_per_mol": 99.6}
{"bond": "N-H", "radicals_formed": "CC(C)(C)C1=Nc2ccc(CN)cc2[N]1 + hydrogen atom, [H]", "bond_dissociation_enthalpy_kcal_per_mol": 97.0}
{"bond": "C-C", "radicals_formed": "CC(C)(C)c1nc2cc[c]cc2[nH]1 + [CH2]N", "bond_dissociation_enthalpy_kcal_per_mol": 95.5}
{"bond": "C-H", "radicals_formed": "CC(C)(C)c1nc2ccc([CH]N)cc2[nH]1 + hydrogen atom, [H]", "bond_dissociation_enthalpy_kcal_per_mol": 80.6}
{"bond": "C-C", "radicals_formed": "methyl radical, [CH3] + C[C](C)c1nc2ccc(CN)cc2[nH]1", "bond_dissociation_enthalpy_kcal_per_mol": 75.4}
{"bond": "C-N", "radicals_formed": "[CH2]c1ccc2nc(C(C)(C)C)[nH]c2c1 + amino radical, [NH2]", "bond_dissociation_enthalpy_kcal_per_mol": 72.9}

**CNc1c(C)cccc1C(O)P(C)C**

{"bond": "C-H", "radicals_formed": "CNc1c(C)c[c]cc1C(O)P(C)C + hydrogen atom, [H]", "bond_dissociation_enthalpy_kcal_per_mol": 113.1}
{"bond": "C-H", "radicals_formed": "CNc1c(C(O)P(C)C)[c]ccc1C + hydrogen atom, [H]", "bond_dissociation_enthalpy_kcal_per_mol": 112.2}
{"bond": "C-H", "radicals_formed": "CNc1c(C)[c]ccc1C(O)P(C)C + hydrogen atom, [H]", "bond_dissociation_enthalpy_kcal_per_mol": 112.1}
{"bond": "C-C", "radicals_formed": "CNc1[c]cccc1C(O)P(C)C + methyl radical, [CH3]", "bond_dissociation_enthalpy_kcal_per_mol": 99.3}
{"bond": "C-N", "radicals_formed": "C[NH] + Cc1[c]c(C(O)P(C)C)ccc1", "bond_dissociation_enthalpy_kcal_per_mol": 98.7}
{"bond": "C-H", "radicals_formed": "[CH2]P(C)C(O)c1cccc(C)c1NC + hydrogen atom, [H]", "bond_dissociation_enthalpy_kcal_per_mol": 97.2}
{"bond": "O-H", "radicals_formed": "CNc1c(C)cccc1C([O])P(C)C + hydrogen atom, [H]", "bond_dissociation_enthalpy_kcal_per_mol": 96.3}
{"bond": "C-C", "radicals_formed": "CNc1[c]cccc1C + CP(C)[CH]O", "bond_dissociation_enthalpy_kcal_per_mol": 93.9}
{"bond": "C-H", "radicals_formed": "[CH2]Nc1c(C)cccc1C(O)P(C)C + hydrogen atom, [H]", "bond_dissociation_enthalpy_kcal_per_mol": 92.4}
{"bond": "C-H", "radicals_formed": "[CH2]c1cccc(C(O)P(C)C)c1NC + hydrogen atom, [H]", "bond_dissociation_enthalpy_kcal_per_mol": 89.6}
{"bond": "N-H", "radicals_formed": "C[N]c1c(C)cccc1C(O)P(C)C + hydrogen atom, [H]", "bond_dissociation_enthalpy_kcal_per_mol": 88.8}
{"bond": "C-O", "radicals_formed": "CNc1c(C)cccc1[CH]P(C)C + hydroxyl radical, [OH]", "bond_dissociation_enthalpy_kcal_per_mol": 82.0}
{"bond": "C-H", "radicals_formed": "CNc1c(C)cccc1[C](O)P(C)C + hydrogen atom, [H]", "bond_dissociation_enthalpy_kcal_per_mol": 78.8}
{"bond": "C-P", "radicals_formed": "CNc1c(C)cccc1C(O)[P]C + methyl radical, [CH3]", "bond_dissociation_enthalpy_kcal_per_mol": 75.4}
{"bond": "C-N", "radicals_formed": "methyl radical, [CH3] + Cc1cccc(C(O)P(C)C)c1[NH]", "bond_dissociation_enthalpy_kcal_per_mol": 66.6}
{"bond": "C-P", "radicals_formed": "CNc1c(C)cccc1[CH]O + C[P]C", "bond_dissociation_enthalpy_kcal_per_mol": 53.4}

**COC1c2ncoc2NC1(N)C(=O)OC(F)(F)F**

{"bond": "C-F", "radicals_formed": "COC1c2ncoc2NC1(N)C(=O)O[C](F)F + fluorine atom, [F]", "bond_dissociation_enthalpy_kcal_per_mol": 127.2}
{"bond": "C-H", "radicals_formed": "COC1c2n[c]oc2NC1(N)C(=O)OC(F)(F)F + hydrogen atom, [H]", "bond_dissociation_enthalpy_kcal_per_mol": 119.3}
{"bond": "N-H", "radicals_formed": "COC1c2ncoc2NC1([NH])C(=O)OC(F)(F)F + hydrogen atom, [H]", "bond_dissociation_enthalpy_kcal_per_mol": 104.2}
{"bond": "C-O", "radicals_formed": "COC1c2ncoc2NC1(N)[C]=O + [O]C(F)(F)F", "bond_dissociation_enthalpy_kcal_per_mol": 103.0}
{"bond": "C-H", "radicals_formed": "[CH2]OC1c2ncoc2NC1(N)C(=O)OC(F)(F)F + hydrogen atom, [H]", "bond_dissociation_enthalpy_kcal_per_mol": 97.8}
{"bond": "C-H", "radicals_formed": "CO[C]1c2ncoc2NC1(N)C(=O)OC(F)(F)F + hydrogen atom, [H]", "bond_dissociation_enthalpy_kcal_per_mol": 88.9}
{"bond": "C-C", "radicals_formed": "COC1[C](N)Nc2ocnc21 + O=[C]OC(F)(F)F", "bond_dissociation_enthalpy_kcal_per_mol": 84.7}
{"bond": "C-O", "radicals_formed": "methyl radical, [CH3] + NC1(C(=O)OC(F)(F)F)Nc2ocnc2C1[O]", "bond_dissociation_enthalpy_kcal_per_mol": 84.3}
{"bond": "N-H", "radicals_formed": "COC1c2ncoc2[N]C1(N)C(=O)OC(F)(F)F + hydrogen atom, [H]", "bond_dissociation_enthalpy_kcal_per_mol": 80.1}
{"bond": "C-O", "radicals_formed": "methoxy radical, C[O] + NC1(C(=O)OC(F)(F)F)[CH]c2ncoc2N1", "bond_dissociation_enthalpy_kcal_per_mol": 75.0}
{"bond": "C-N", "radicals_formed": "COC1[C](C(=O)OC(F)(F)F)Nc2ocnc21 + amino radical, [NH2]", "bond_dissociation_enthalpy_kcal_per_mol": 74.7}

**FC(F)(F)OCn1ncnn1**

{"bond": "C-F", "radicals_formed": "fluorine atom, [F] + F[C](F)OCn1ncnn1", "bond_dissociation_enthalpy_kcal_per_mol": 127.4}
{"bond": "C-H", "radicals_formed": "FC(F)(F)OCn1n[c]nn1 + hydrogen atom, [H]", "bond_dissociation_enthalpy_kcal_per_mol": 121.8}
{"bond": "C-O", "radicals_formed": "F[C](F)F + [O]Cn1ncnn1", "bond_dissociation_enthalpy_kcal_per_mol": 101.5}
{"bond": "C-H", "radicals_formed": "FC(F)(F)O[CH]n1ncnn1 + hydrogen atom, [H]", "bond_dissociation_enthalpy_kcal_per_mol": 98.9}
{"bond": "C-N", "radicals_formed": "[CH2]OC(F)(F)F + C1=N[N]N=N1", "bond_dissociation_enthalpy_kcal_per_mol": 98.9}
{"bond": "C-O", "radicals_formed": "[O]C(F)(F)F + [CH2]n1ncnn1", "bond_dissociation_enthalpy_kcal_per_mol": 89.7}